Conformers, computed (gas phase, atoms numbered as in the SMILES, hydrogens last, machine-learned potential, ±0.1 kcal/mol):

CC(=O)N[C@@H]1CCN[C@]2(O)OC[C@@](C#N)(CN)CC[C@@H]12

conformer: shape, relative energy (kcal/mol)
1: C1-C2-N4-C5 179°; C2-N4-C5-C6 -138°; N8-C9-O10-H31 -170°; C12-C13-C16-N17 -60°; C13-C16-N17-H36 -73°; N4 on C5 equatorial; O10 on C9 axial; O11 on C9 equatorial; C19 on C20 equatorial, 0.00
2: C1-C2-N4-C5 174°; C2-N4-C5-C6 -92°; N8-C9-O10-H31 -82°; C12-C13-C16-N17 -55°; C13-C16-N17-H36 66°; N4 on C5 equatorial; O10 on C9 axial; O11 on C9 equatorial; C19 on C20 equatorial, 0.58
3: C1-C2-N4-C5 177°; C2-N4-C5-C6 -83°; N8-C9-O10-H31 -33°; C12-C13-C16-N17 -175°; C13-C16-N17-H36 -169°; N4 on C5 equatorial; O10 on C9 axial; O11 on C9 equatorial; C19 on C20 equatorial, 0.66
4: C1-C2-N4-C5 180°; C2-N4-C5-C6 -138°; N8-C9-O10-H31 -173°; C12-C13-C16-N17 -176°; C13-C16-N17-H36 -168°; N4 on C5 equatorial; O10 on C9 axial; O11 on C9 equatorial; C19 on C20 equatorial, 0.68
5: C1-C2-N4-C5 178°; C2-N4-C5-C6 -124°; N8-C9-O10-H31 -34°; C12-C13-C16-N17 -173°; C13-C16-N17-H36 58°; N4 on C5 equatorial; O10 on C9 axial; O11 on C9 equatorial; C19 on C20 equatorial, 0.73

FC(F)c1nsnc1C#Cc1cc2ccccc2nn1

1: F1-C2-C4-N5 119°, 0.00
2: F1-C2-C4-N5 120°, 0.54
3: F1-C2-C4-N5 -53°, 0.61
4: F1-C2-C4-N5 122°, 0.66
5: F1-C2-C4-N5 121°, 1.00

CO/C=C/C(C=O)C=O

1: C1-O2-C3-C4 0°; C3-C4-C5-C6 130°; C4-C5-C6-O7 -1°; C4-C5-C8-O9 -116°, 0.00
2: C1-O2-C3-C4 0°; C3-C4-C5-C6 -119°; C4-C5-C6-O7 121°; C4-C5-C8-O9 114°, 0.20
3: C1-O2-C3-C4 3°; C3-C4-C5-C6 102°; C4-C5-C6-O7 7°; C4-C5-C8-O9 118°, 1.67
4: C1-O2-C3-C4 177°; C3-C4-C5-C6 -86°; C4-C5-C6-O7 -114°; C4-C5-C8-O9 -112°, 2.28
5: C1-O2-C3-C4 179°; C3-C4-C5-C6 -120°; C4-C5-C6-O7 -118°; C4-C5-C8-O9 -121°, 2.35

CSc1c(C(=O)OC(C)(C)C)ccc(CO)c1NO

1: C1-S2-C3-C4 95°; C3-C4-C5-O6 -50°; C4-C5-O7-C8 178°; C5-O7-C8-C9 -61°; C13-C14-C15-O16 -133°; hydrogen bond O19-H···O16 2.00 Å, 0.00
2: C1-S2-C3-C4 88°; C3-C4-C5-O6 -55°; C4-C5-O7-C8 180°; C5-O7-C8-C9 62°; C13-C14-C15-O16 111°; hydrogen bond O19-H···O16 1.91 Å, 1.30
3: C1-S2-C3-C4 112°; C3-C4-C5-O6 -130°; C4-C5-O7-C8 -176°; C5-O7-C8-C9 58°; C13-C14-C15-O16 -125°; hydrogen bond N18-H···O16 2.16 Å, 2.26
4: C1-S2-C3-C4 -99°; C3-C4-C5-O6 -124°; C4-C5-O7-C8 -178°; C5-O7-C8-C9 -65°; C13-C14-C15-O16 -13°, 2.45
5: C1-S2-C3-C4 98°; C3-C4-C5-O6 127°; C4-C5-O7-C8 177°; C5-O7-C8-C9 66°; C13-C14-C15-O16 -14°, 2.79

OC[SiH2]OC[C@@H]1CO1

1: H9-O1-C2-Si3 70°; O1-C2-Si3-O4 -55°; C2-Si3-O4-C5 -62°; Si3-O4-C5-C6 117°; O4-C5-C6-C7 19°; hydrogen bond O1-H···O8 1.92 Å, 0.00
2: H9-O1-C2-Si3 77°; O1-C2-Si3-O4 -62°; C2-Si3-O4-C5 69°; Si3-O4-C5-C6 -116°; O4-C5-C6-C7 147°; hydrogen bond O1-H···O8 1.90 Å, 0.33
3: H9-O1-C2-Si3 -80°; O1-C2-Si3-O4 57°; C2-Si3-O4-C5 57°; Si3-O4-C5-C6 -111°; O4-C5-C6-C7 146°; hydrogen bond O1-H···O8 2.00 Å, 1.55
4: H9-O1-C2-Si3 174°; O1-C2-Si3-O4 174°; C2-Si3-O4-C5 86°; Si3-O4-C5-C6 -88°; O4-C5-C6-C7 148°, 3.27
5: H9-O1-C2-Si3 -180°; O1-C2-Si3-O4 -63°; C2-Si3-O4-C5 68°; Si3-O4-C5-C6 172°; O4-C5-C6-C7 153°, 4.00

CC(=O)Nc1ccc2c(c1)[C@@H](N)N[C@@H]([C@H](O)c1ncon1)C2

1: C1-C2-N4-C5 -178°; C2-N4-C5-C6 -178°; C9-C11-N12-H31 69°; N13-C14-C15-O16 -58°; C14-C15-O16-H36 -79°, 0.00
2: C1-C2-N4-C5 -178°; C2-N4-C5-C6 3°; C9-C11-N12-H31 178°; N13-C14-C15-O16 -50°; C14-C15-O16-H36 34°; hydrogen bond O16-H···N13 2.10 Å, 0.27
3: C1-C2-N4-C5 176°; C2-N4-C5-C6 -175°; C9-C11-N12-H31 175°; N13-C14-C15-O16 63°; C14-C15-O16-H36 -129°; hydrogen bond O16-H···N21 2.12 Å, 0.57
4: C1-C2-N4-C5 -179°; C2-N4-C5-C6 -178°; C9-C11-N12-H31 68°; N13-C14-C15-O16 51°; C14-C15-O16-H36 -33°; hydrogen bond N13-H···N21 2.18 Å; hydrogen bond O16-H···N13 2.17 Å, 0.92
5: C1-C2-N4-C5 -177°; C2-N4-C5-C6 0°; C9-C11-N12-H31 177°; N13-C14-C15-O16 -168°; C14-C15-O16-H36 -118°; hydrogen bond O16-H···N18 2.08 Å, 0.93